A distorted molecule: calculated positions (bohr) and forces (hartree/bohr, ±0.00018); atoms in the order of the SMILES, hydrogens last

## CC(=O)OCCCN

Energy above the relaxed shape: 0.0375 hartree

atom x y z Fx Fy Fz
C1 1.668 -2.001 -5.291 -0.0715 0.0337 -0.0542
C2 0.184 -2.465 -2.990 0.0048 0.0015 0.0290
O3 -1.766 -3.663 -2.817 0.0244 0.0184 0.0048
O4 1.519 -1.339 -0.991 -0.0289 -0.0130 -0.0195
C5 0.358 -1.651 1.372 -0.0503 -0.0450 0.0342
C6 -1.906 0.212 1.965 0.0305 -0.0156 -0.0620
C7 -0.910 2.847 1.935 0.0069 0.0216 -0.0104
N8 0.747 3.313 4.092 0.0412 0.0283 -0.0234
H9 3.339 -2.921 -5.336 0.0639 -0.0154 0.0120
H10 0.661 -3.094 -6.796 0.0007 0.0186 0.0065
H11 1.716 0.127 -5.825 0.0049 -0.0405 0.0115
H12 -0.387 -3.776 1.634 0.0159 0.0467 -0.0104
H13 1.736 -1.367 2.819 0.0143 0.0038 0.0032
H14 -3.337 -0.061 0.472 0.0044 0.0030 0.0065
H15 -2.722 -0.268 3.671 -0.0154 -0.0122 0.0389
H16 0.046 3.141 0.104 0.0098 -0.0040 0.0115
H17 -2.351 4.268 1.791 -0.0190 0.0041 0.0050
H18 1.737 5.062 3.975 -0.0222 -0.0349 -0.0002
H19 -0.176 3.318 5.711 -0.0144 0.0008 0.0169